Heats of reaction (computed, isolated molecules, 298.15 K, from a machine-learned potential, ±3 kJ/mol):

reaction: type, heat of reaction (kJ/mol), Gibbs energy of reaction (kJ/mol)
- O=C(O)CC1CC1 + [H][H] = CC(C)CC(=O)O: opening of the three-membered ring with hydrogen, -160.9, -126.8
- O=C(O)CC1CC1 + ClCl = O=C(O)CC1CC1Cl + Cl: chlorination of a saturated carbon, -117.8, -114.6
- O=C(O)CC1CC1 + CO = COC(=O)CC1CC1 + O: esterification with methanol, -20.0, -14.9
- O=C(O)CC1CC1 + ClCl = O=C(O)CC1(Cl)CC1 + Cl: chlorination of a saturated carbon, -119.8, -116.1
- O=C(O)CC1CC1 = CC1CC1 + O=C=O: loss of carbon dioxide, -28.9, -71.7
- O=C(O)CC1CC1 + C = CCC1CC1 + O=CO: exchange of groups with methane, 39.3, 32.3
- O=C(O)CC1CC1 + CN = CNC(=O)CC1CC1 + O: condensation of the acid with methylamine, -28.3, -25.6
- O=C(O)CC1CC1 + C = CC(=O)O + CC1CC1: exchange of groups with methane, 9.1, -0.2
- O=C(O)CC1CC1C(=O)O + ClCl = O=C(O)CC1(Cl)CC1C(=O)O + Cl: chlorination of a saturated carbon, -118.2, -114.4
- O=C(O)CC1CC1C(=O)O + [H][H] = CC(CC(=O)O)CC(=O)O: opening of the three-membered ring with hydrogen, -145.1, -112.7
- O=C(O)CC1CC1C(=O)O + [H][H] = CC(CCC(=O)O)C(=O)O: opening of the three-membered ring with hydrogen, -145.4, -112.8
- O=C(O)CC1CC1C(=O)O + CO = COC(=O)C1CC1CC(=O)O + O: esterification with methanol, -21.6, -16.0
- O=C(O)CC1CC1C(=O)O + C = CCC1CC1C(=O)O + O=CO: exchange of groups with methane, 36.0, 26.5
- O=C(O)CC1CC1C(=O)O + ClCl = O=C(O)CC1C(Cl)C1C(=O)O + Cl: chlorination of a saturated carbon, -112.5, -110.7
- O=C(O)CC1CC1C(=O)O = O=C(O)CC1CC1 + O=C=O: loss of carbon dioxide, -12.3, -58.9
- O=C(O)CC1CC1C(=O)O = CC1CC1C(=O)O + O=C=O: loss of carbon dioxide, -31.7, -77.3
- O=C(O)CC1CC1CCO + C = CC(=O)O + CC1CC1CCO: exchange of groups with methane, 25.5, 11.1
- O=C(O)CC1CC1CCO + [H][H] = O=C(O)CCCCCCO: opening of the three-membered ring with hydrogen, -126.4, -91.2
- O=C(O)CC1CC1CCO + CO = COC(=O)CC1CC1CCO + O: esterification with methanol, -17.4, -12.2
- O=C(O)CC1CC1CCO + C = CCC1CC1CC(=O)O + CO: exchange of groups with methane, 40.6, 27.5
- O=C(O)CC1CC1CCO + ClCl = O=C(O)CC1(Cl)CC1CCO + Cl: chlorination of a saturated carbon, -104.6, -105.7
- O=C(O)CC1CC1CCO = CC1CC1CCO + O=C=O: loss of carbon dioxide, -12.6, -60.4
- O=C(O)CC1CC1CCO = C=CC1CC1CC(=O)O + O: loss of water, 51.9, 1.9
- O=C(O)CC1CC1CCO + CN = CNC(=O)CC1CC1CCO + O: condensation of the acid with methylamine, -29.7, -27.4